# Geometry of O=S(=O)(CS)NCCc1ccccc1, C9H13NO2S2 (computed, gas phase, Å, at the energy minimum)

27
O=S(=O)(CS)NCCc1ccccc1
C -1.4300 -1.9397 1.3870
H 1.6821 3.6207 -2.5125
S -0.3198 4.3514 -1.3551
H 0.2205 2.7388 -3.0064
H 1.3887 -3.6187 -0.6388
C 0.7586 -1.8547 0.4042
H -2.5108 -3.7720 1.1235
H 0.9501 0.4395 1.7306
O 2.0080 0.9228 -1.9383
N -0.1439 1.0682 -0.7411
H -2.2204 -1.4709 1.9601
C -1.5950 -3.2365 0.9159
C 0.5950 -3.1520 -0.0726
H -1.7867 1.0027 0.5068
H -0.5688 2.1986 0.9403
C -0.5818 -3.8458 0.1823
H -0.7082 -4.8546 -0.1844
H 1.6793 -1.3204 0.2054
H -0.6010 0.3276 2.5594
S 1.2518 1.8132 -1.1134
C -0.7148 1.1767 0.6020
H -0.1588 0.1388 -1.1405
C -0.2518 -1.2329 1.1392
O 1.8156 2.3908 0.0680
C -0.1024 0.1908 1.5981
C 0.7586 3.1640 -2.1630
H 0.5861 4.7538 -0.4567

Rotational constants (GHz): 1.263, 0.277, 0.254